**Effects of one substituent (computed, gas phase, 298.15 K, ±0.5 kcal/mol)**

**Bond dissociation enthalpy**

substituent: molecule; product; bond dissociation enthalpy (kcal/mol)
- vinyl: C=CCC(N)CC(=O)OC; C=C[CH]C(N)CC(=O)OC + [H]; 86.3
- bromo: COC(=O)CC(N)CBr; COC(=O)CC(N)[CH]Br + [H]; 99.8
- methyl: CCC(N)CC(=O)OC; C[CH]C(N)CC(=O)OC + [H]; 99.2
- acetoxy: COC(=O)CC(N)COC(C)=O; COC(=O)CC(N)[CH]OC(C)=O + [H]; 99.5
- hydroxy: COC(=O)CC(N)CO; COC(=O)CC(N)[CH]O + [H]; 93.9
- amino: COC(=O)CC(N)CN; COC(=O)CC(N)[CH]N + [H]; 91.3
- methylthio: COC(=O)CC(N)CSC; COC(=O)CC(N)[CH]SC + [H]; 94.0
- ethynyl: C#CCC(N)CC(=O)OC; C#C[CH]C(N)CC(=O)OC + [H]; 90.3
- carboxy: COC(=O)CC(N)CC(=O)O; COC(=O)CC(N)[CH]C(=O)O + [H]; 95.3
- ethyl: CCCC(N)CC(=O)OC; CC[CH]C(N)CC(=O)OC + [H]; 100.1
- mercapto: COC(=O)CC(N)CS; COC(=O)CC(N)[CH]S + [H]; 95.5
- methoxy: COCC(N)CC(=O)OC; CO[CH]C(N)CC(=O)OC + [H]; 96.5
- isopropyl: COC(=O)CC(N)CC(C)C; COC(=O)CC(N)[CH]C(C)C + [H]; 99.6
- benzyl: COC(=O)CC(N)CCc1ccccc1; COC(=O)CC(N)[CH]Cc1ccccc1 + [H]; 100.1
- chloro: COC(=O)CC(N)CCl; COC(=O)CC(N)[CH]Cl + [H]; 98.7
- nitro: COC(=O)CC(N)C[N+](=O)[O-]; COC(=O)CC(N)[CH][N+](=O)[O-] + [H]; 96.7
- trifluoromethyl: COC(=O)CC(N)CC(F)(F)F; COC(=O)CC(N)[CH]C(F)(F)F + [H]; 102.3
- acetamido: COC(=O)CC(N)CNC(C)=O; COC(=O)CC(N)[CH]NC(C)=O + [H]; 92.2
- cyclopropyl: COC(=O)CC(N)CC1CC1; COC(=O)CC(N)[CH]C1CC1 + [H]; 98.6
- phenyl: COC(=O)CC(N)Cc1ccccc1; COC(=O)CC(N)[CH]c1ccccc1 + [H]; 91.0
- carbamoyl: COC(=O)CC(N)CC(N)=O; COC(=O)CC(N)[CH]C(N)=O + [H]; 96.5
- methoxycarbonyl: COC(=O)CC(N)CC(=O)OC; COC(=O)[CH]C(N)CC(=O)OC + [H]; 94.8
- acetyl: COC(=O)CC(N)CC(C)=O; COC(=O)CC(N)[CH]C(C)=O + [H]; 92.7
- cyano: COC(=O)CC(N)CC#N; COC(=O)CC(N)[CH]C#N + [H]; 94.2
- dimethylamino: COC(=O)CC(N)CN(C)C; COC(=O)CC(N)[CH]N(C)C + [H]; 92.7
- hydroxymethyl: COC(=O)CC(N)CCO; COC(=O)CC(N)[CH]CO + [H]; 101.2
- tert-butyl: COC(=O)CC(N)CC(C)(C)C; COC(=O)CC(N)[CH]C(C)(C)C + [H]; 99.8
- fluoro: COC(=O)CC(N)CF; COC(=O)CC(N)[CH]F + [H]; 100.7
- formyl: COC(=O)CC(N)CC=O; COC(=O)CC(N)[CH]C=O + [H]; 91.5
- methylsulfonyl: COC(=O)CC(N)CS(C)(=O)=O; COC(=O)CC(N)[CH]S(C)(=O)=O + [H]; 99.9
- aminomethyl: COC(=O)CC(N)CCN; COC(=O)CC(N)[CH]CN + [H]; 99.8
- H: COC(=O)CC(C)N; [CH2]C(N)CC(=O)OC + [H]; 102.4

- acetamido: CCCOC(=S)CNC(C)=O; CC[CH]OC(=S)CNC(C)=O + [H]; 98.2
- isopropyl: CCCOC(=S)CC(C)C; CC[CH]OC(=S)CC(C)C + [H]; 98.0
- trifluoromethoxy: CCCOC(=S)COC(F)(F)F; CC[CH]OC(=S)COC(F)(F)F + [H]; 98.4
- trifluoromethyl: CCCOC(=S)CC(F)(F)F; CC[CH]OC(=S)CC(F)(F)F + [H]; 98.1
- H: CCCOC(C)=S; CC[CH]OC(C)=S + [H]; 98.1
- cyano: CCCOC(=S)CC#N; CC[CH]OC(=S)CC#N + [H]; 98.4
- 4-methylphenyl: CCCOC(=S)Cc1ccc(C)cc1; CC[CH]OC(=S)Cc1ccc(C)cc1 + [H]; 98.1

**Imine formation with methylamine with CN**

substituent: molecule; product; reaction enthalpy (kcal/mol)
- carboxy: NCCC(=O)CC(=O)O; CN=C(CCN)CC(=O)O + O; -2.2
- fluoro: NCCC(=O)CF; CN=C(CF)CCN + O; 0.4
- carbamoyl: NCCC(=O)CC(N)=O; CN=C(CCN)CC(N)=O + O; -1.9
- ethynyl: C#CCC(=O)CCN; C#CCC(CCN)=NC + O; 0.4
- hydroxymethyl: NCCC(=O)CCO; CN=C(CCN)CCO + O; 0.1
- dimethylamino: CN(C)CC(=O)CCN; CN=C(CCN)CN(C)C + O; -0.2
- methyl: CCC(=O)CCN; CCC(CCN)=NC + O; 1.3
- acetamido: CC(=O)NCC(=O)CCN; CN=C(CCN)CNC(C)=O + O; 0.9
- isopropyl: CC(C)CC(=O)CCN; CN=C(CCN)CC(C)C + O; 0.5
- benzyl: NCCC(=O)CCc1ccccc1; CN=C(CCN)CCc1ccccc1 + O; 1.5
- cyclopropyl: NCCC(=O)CC1CC1; CN=C(CCN)CC1CC1 + O; 2.2
- methoxy: COCC(=O)CCN; CN=C(CCN)COC + O; 1.3
- trifluoromethyl: NCCC(=O)CC(F)(F)F; CN=C(CCN)CC(F)(F)F + O; -0.2
- propargyl: C#CCCC(=O)CCN; C#CCCC(CCN)=NC + O; 2.8
- vinyl: C=CCC(=O)CCN; C=CCC(CCN)=NC + O; 0.3
- chloro: NCCC(=O)CCl; CN=C(CCl)CCN + O; -0.2
- hydroxy: NCCC(=O)CO; CN=C(CO)CCN + O; 2.1
- amino: NCCC(=O)CN; CN=C(CN)CCN + O; 1.8
- methylsulfonyl: CS(=O)(=O)CC(=O)CCN; CN=C(CCN)CS(C)(=O)=O + O; -1.0
- methoxycarbonyl: COC(=O)CC(=O)CCN; CN=C(CCN)CC(=O)OC + O; 0.8
- tert-butyl: CC(C)(C)CC(=O)CCN; CN=C(CCN)CC(C)(C)C + O; 2.2
- acetoxy: CC(=O)OCC(=O)CCN; CN=C(CCN)COC(C)=O + O; 1.7
- ethyl: CCCC(=O)CCN; CCCC(CCN)=NC + O; 1.3
- mercapto: NCCC(=O)CS; CN=C(CS)CCN + O; 0.7
- nitro: NCCC(=O)C[N+](=O)[O-]; CN=C(CCN)C[N+](=O)[O-] + O; -1.5
- methylthio: CSCC(=O)CCN; CN=C(CCN)CSC + O; 0.8
- aminomethyl: NCCC(=O)CCN; CN=C(CCN)CCN + O; 4.0
- H: CC(=O)CCN; CN=C(C)CCN + O; 0.0
- bromo: NCCC(=O)CBr; CN=C(CBr)CCN + O; -0.9
- phenyl: NCCC(=O)Cc1ccccc1; CN=C(CCN)Cc1ccccc1 + O; 0.8
- cyano: N#CCC(=O)CCN; CN=C(CC#N)CCN + O; -0.7